Geometry (computed, isolated molecules, Å, at the energy minimum)

33
C17H15F
C -2.1136 4.9281 0.3341
C 2.4726 -3.2705 -1.2356
C 0.8538 -1.4663 -0.7756
F -0.6640 6.6903 0.8845
C 0.9059 -3.6071 0.5508
H -2.9369 -0.2462 -0.5794
C 3.0184 -4.5273 -1.0003
C -0.0778 3.1320 0.9437
H 2.9283 -6.3068 0.1991
H 2.8742 -2.6492 -2.0258
C -0.2936 -0.9590 -0.3074
H 0.0972 -3.2550 1.1760
H 1.4395 -0.8631 -1.4625
H 0.7152 2.4330 1.1744
H -0.9162 -1.5481 0.3597
C -2.2923 0.6024 -0.7550
C -1.3135 2.6449 0.5126
C 2.5061 -5.3300 0.0110
C -1.5427 1.1767 0.4055
H -2.6284 1.2845 -1.5220
C -0.8774 5.3685 0.7645
H -2.8881 5.6442 0.1032
C 1.4484 -4.8616 0.7869
C -2.3223 3.5576 0.2115
C 1.4040 -2.7917 -0.4727
C -0.8015 0.3769 -0.6460
H 1.1029 4.8846 1.4035
H -1.6717 0.6632 1.3511
H -0.1853 0.9577 -1.3201
H 3.8422 -4.8773 -1.6065
C 0.1509 4.4959 1.0740
H 1.0505 -5.4749 1.5833
H -3.2849 3.1935 -0.1208
SMILES: Fc1ccc([C@H]2C[C@@H]2/C=C/c2ccccc2)cc1

23
C11H11F
C -1.8076 -1.4619 2.8179
C 0.4843 0.3706 -0.9534
F 2.7227 0.6298 -4.4037
C -0.3230 0.3341 0.2719
H 0.7264 2.1715 -3.8482
H -0.6268 2.0143 -1.7665
C -0.8273 -0.3268 2.6314
C 0.9432 1.4286 -3.0953
C 1.5427 -0.5140 -1.1918
H -0.3198 -0.0205 3.5373
H -1.2569 0.8840 0.2304
C 0.0107 -0.2784 1.4136
H 3.1173 -1.1109 -2.5429
H 1.7692 -1.2882 -0.4727
C 0.1942 1.3285 -1.9287
C 1.9895 0.5463 -3.2804
C -2.3018 -0.0608 2.5891
C 2.3017 -0.4302 -2.3499
H -2.7527 0.1522 1.6323
H -1.9053 -2.1579 1.9984
H 0.9669 -0.7871 1.4845
H -1.9085 -1.8890 3.8037
H -2.7392 0.4657 3.4230
SMILES: Fc1ccc(/C=C/C2CC2)cc1

23
C11H11F
C -0.6784 0.3777 3.0787
H -1.0594 -0.5570 3.4618
H -1.9224 -1.5352 -0.8776
H 1.2932 -0.4962 0.6203
C -1.6080 -0.3475 0.7954
F 3.4839 0.0321 -3.2516
H 3.3696 -0.0830 -0.6781
H -0.9243 -0.7414 -3.0294
C 2.3546 -0.1755 -2.5534
C -0.8922 0.6517 1.6056
H 1.1642 -0.3414 -4.3192
C 2.4185 -0.2112 -1.1731
H 0.2497 0.7094 3.5184
C 1.1692 -0.3643 -3.2398
H -2.5618 -0.6738 1.1981
C 1.2478 -0.4309 -0.4571
C 0.0227 -0.6068 -1.1091
H -2.7183 1.1796 2.7464
H -0.1047 1.1975 1.1076
C -1.2302 -0.8637 -0.3833
C 0.0107 -0.5861 -2.5078
C -1.6686 1.4142 2.6484
H -1.4159 2.4519 2.7989
SMILES: Fc1ccc(/C=C\C2CC2)cc1

28
C13H13FO
C 2.3391 -2.5808 -2.3270
C 1.3522 -2.0303 -1.4013
H 2.5337 -3.6461 -2.3138
H 1.3613 4.0818 1.4300
H 1.2925 1.6242 1.1262
C -0.1230 -2.2564 0.7115
C 0.4402 3.5778 1.1779
H -1.7937 -0.2420 -0.0234
H 0.8379 -0.4698 1.5072
F -0.6660 5.6497 1.1492
H 1.0758 -3.8505 -0.2575
C -0.8121 1.5604 0.6764
C -1.9524 2.3464 0.4897
H -1.4394 -3.7486 -0.2833
H 2.5471 -2.0710 -3.2588
H -2.7965 4.3379 0.5113
C -0.0271 -0.7976 0.9399
C -0.7171 4.3158 0.9964
C 0.3859 2.2016 1.0125
C -1.9178 3.7265 0.6514
H -2.8843 1.8683 0.2182
H -1.3550 -2.1400 -1.1290
C 0.6116 -2.8936 -0.4527
H -0.1059 -2.8548 1.6136
H 0.8603 -1.1034 -1.6759
C -0.9098 0.1067 0.5003
O 2.7552 -1.8806 -1.1498
C -0.8929 -2.8316 -0.4391
SMILES: Fc1ccc(/C=C/[C@H]2C[C@H]2[C@@H]2CO2)cc1

28
C13H13FO
H -3.5705 3.4639 1.3226
H -1.8081 1.4491 -1.5658
H -1.2937 2.6052 0.7147
H 1.1178 0.7621 -0.7659
H 4.6032 -2.6796 -0.0986
H -4.3378 2.1095 0.3388
H -3.1176 -0.6840 -1.5137
C -2.1524 1.9753 0.5070
C 0.5367 -0.9397 1.2998
C -0.7325 -0.6312 0.9932
C -1.9832 0.9925 -0.5998
O -2.8100 1.5132 1.6874
C -3.4738 2.4846 0.8732
H -0.6479 -0.6628 -1.1778
C 1.8587 -0.0129 -0.6305
H 0.7457 -1.2294 2.3230
C 2.9765 -0.0340 -1.4560
C 3.9370 -1.0055 -1.2456
C 3.8249 -1.9441 -0.2363
C 2.7036 -1.9034 0.5819
C -1.2509 -0.3142 -0.3513
C -2.7424 -0.2954 -0.5799
C 1.6953 -0.9522 0.3932
H -1.4602 -0.6334 1.7955
H 2.6037 -2.6262 1.3806
F 5.0230 -1.0282 -2.0375
H 3.1145 0.6943 -2.2412
H -3.3598 -0.4735 0.2893
SMILES: Fc1ccc(/C=C\[C@H]2C[C@H]2[C@H]2CO2)cc1

28
C13H13FO
H -2.7291 0.2758 -2.5618
C -1.6281 1.2732 -0.9080
C -2.6160 0.3039 -1.4894
C 3.7189 -1.2754 -0.1142
H -2.3716 3.9670 1.2119
H -2.6005 1.4732 1.0415
C 2.9272 -0.1478 -0.2292
C -1.4076 -0.9805 0.3853
C 1.8927 -2.5389 0.7413
H -1.4825 3.9934 -0.3953
C 1.5893 -0.2315 0.1380
F 5.0124 -1.2006 -0.4726
H 3.3590 0.7758 -0.5848
H -0.5703 -0.5345 -1.5668
C -0.3631 -1.5429 1.0097
H 3.8871 -3.3261 0.4610
H 1.4938 -3.4667 1.1292
H -2.3915 -1.1339 0.8144
C 3.2301 -2.4738 0.3726
H -0.5640 -2.1561 1.8805
C 1.0487 -1.4318 0.6117
H -1.0340 1.8483 -1.6065
H 0.9688 0.6528 0.0908
C -1.3446 -0.2178 -0.8812
C -1.7913 3.4273 0.4749
O -0.7870 2.5611 1.0152
C -1.9215 1.9766 0.3616
H -3.5254 0.1300 -0.9298
SMILES: Fc1ccc(/C=C\[C@H]2C[C@H]2[C@@H]2CO2)cc1